Electron affinities of radicals, calculated (isolated molecules, 298.15 K, ±0.5 kcal/mol)

radical                 anion                    electron affinity (kcal/mol)
[NH]S(=O)(=O)C1CCOC1    [NH-]S(=O)(=O)C1CCOC1    78.9
NS(=O)(=O)[C]1CCOC1     NS(=O)(=O)[C-]1CCOC1     47.6
[NH]c1nc(Br)c[nH]1      [NH-]c1nc(Br)c[nH]1      42.8
NC1=NC(Br)=C[N]1        Nc1nc(Br)c[n-]1          52.0
CN(C)c1nc([S])co1       CN(C)c1nc([S-])co1       47.8
[CH2]C(=O)C=CP(C)(C)=O  [CH2-]C(=O)C=CP(C)(C)=O  59.5
O=C([N]CO)NCCl          O=C([N-]CO)NCCl          74.6
[O]CNC(=O)NCCl          O=C(NC[O-])NCCl          73.7
[C]#CCC1CC1S            [C-]#CCC1CC1S            72.7
C#CCC1CC1[S]            C#CCC1CC1[S-]            48.9
CC([CH]C(=O)O)C1CC1     CC([CH-]C(=O)O)C1CC1     40.2
CC(CC([O])=O)C1CC1      CC(CC(=O)[O-])C1CC1      78.0